Relaxed molecules, calculated positions (Å). Atoms in the order of the SMILES, hydrogens last

## CC(C)(C)c1ccc(S(C)(=O)=O)o1

{"atoms": ["C", "C", "C", "C", "C", "C", "C", "C", "S", "C", "O", "O", "O", "H", "H", "H", "H", "H", "H", "H", "H", "H", "H", "H", "H", "H", "H"],
 "positions": [[-1.952, 1.699, 0.284], [-1.487, 0.385, 0.92], [-2.228, -0.789, 0.272], [-1.766, 0.408, 2.419], [-0.017, 0.225, 0.697], [1.059, 0.119, 1.526], [2.214, -0.005, 0.692], [1.745, 0.043, -0.58], [2.59, -0.031, -2.102], [2.094, -1.59, -2.763], [3.981, -0.095, -1.772], [2.08, 0.987, -2.966], [0.394, 0.18, -0.603], [-1.741, 1.711, -0.784], [-3.027, 1.816, 0.426], [-1.449, 2.55, 0.743], [-3.301, -0.677, 0.427], [-1.912, -1.736, 0.71], [-2.038, -0.822, -0.8], [-1.255, 1.24, 2.903], [-2.836, 0.522, 2.587], [-1.446, -0.52, 2.894], [1.035, 0.131, 2.6], [3.245, -0.107, 0.977], [2.426, -2.379, -2.096], [2.579, -1.673, -3.733], [1.014, -1.59, -2.878]]}

Bonds of each atom but hydrogen, with their lengths:
C1: C2 1.532, H14 1.089, H15 1.091, H16 1.090
C2: C1 1.532, C3 1.532, C4 1.525, C5 1.495
C3: C2 1.532, H17 1.090, H18 1.090, H19 1.089
C4: C2 1.525, H20 1.090, H21 1.089, H22 1.091
C5: C2 1.495, C6 1.362, O13 1.364
C6: C5 1.362, C7 1.430, H23 1.074
C7: C6 1.430, C8 1.357, H24 1.075
C8: C7 1.357, S9 1.742, O13 1.358
S9: C8 1.742, C10 1.764, O11 1.431, O12 1.429
C10: S9 1.764, H25 1.085, H26 1.088, H27 1.086
O11: S9 1.431
O12: S9 1.429
O13: C5 1.364, C8 1.358

Double bonds: S9=O11, S9=O12
Aromatic bonds: C5:C6, C5:O13, C6:C7, C7:C8, C8:O13

Angles: C1–C2–C3 110°, C1–C2–C4 110°, C1–C2–C5 109°, C3–C2–C4 110°, C3–C2–C5 109°, C4–C2–C5 109°, C2–C5–C6 134°, C2–C5–O13 116°, C6–C5–O13 110°, C5–C6–C7 107°, C6–C7–C8 105°, C7–C8–S9 131°, C7–C8–O13 111°, S9–C8–O13 118°, C8–S9–C10 103°, C8–S9–O11 106°, C8–S9–O12 109°, C10–S9–O11 109°, C10–S9–O12 108°, O11–S9–O12 121°, C5–O13–C8 107°

## CC(=O)C/C=C/[C@@H]1C[C@@H]1N(C)C

{"atoms": ["C", "C", "O", "C", "C", "C", "C", "C", "C", "N", "C", "C", "H", "H", "H", "H", "H", "H", "H", "H", "H", "H", "H", "H", "H", "H", "H", "H", "H"],
 "positions": [[2.972, 0.798, -1.627], [2.684, -0.48, -2.37], [3.546, -1.292, -2.622], [1.235, -0.719, -2.759], [0.524, -1.368, -1.605], [-0.403, -0.76, -0.862], [-1.075, -1.387, 0.288], [-2.525, -1.053, 0.571], [-1.459, -0.551, 1.487], [-1.158, 0.847, 1.462], [-2.102, 1.593, 2.277], [0.206, 1.08, 1.91], [2.233, 0.954, -0.842], [2.889, 1.636, -2.322], [3.973, 0.773, -1.209], [0.75, 0.228, -3.002], [1.227, -1.368, -3.633], [0.83, -2.381, -1.364], [-0.699, 0.257, -1.094], [-0.766, -2.4, 0.505], [-3.174, -1.846, 0.91], [-2.979, -0.318, -0.078], [-1.367, -1.044, 2.456], [-1.885, 2.657, 2.204], [-2.058, 1.302, 3.338], [-3.113, 1.417, 1.915], [0.894, 0.521, 1.278], [0.439, 2.141, 1.835], [0.36, 0.765, 2.953]]}

Bonds of each atom but hydrogen, with their lengths:
C1: C2 1.506, H13 1.089, H14 1.092, H15 1.085
C2: C1 1.506, O3 1.211, C4 1.519
O3: C2 1.211
C4: C2 1.519, C5 1.503, H16 1.091, H17 1.089
C5: C4 1.503, C6 1.335, H18 1.085
C6: C5 1.335, C7 1.472, H19 1.084
C7: C6 1.472, C8 1.515, C9 1.511, H20 1.081
C8: C7 1.515, C9 1.492, H21 1.079, H22 1.081
C9: C7 1.511, C8 1.492, N10 1.430, H23 1.091
N10: C9 1.430, C11 1.453, C12 1.454
C11: N10 1.453, H24 1.088, H25 1.101, H26 1.088
C12: N10 1.454, H27 1.089, H28 1.089, H29 1.100

Double bonds: C2=O3, C5=C6

Angles: C1–C2–O3 122°, C1–C2–C4 116°, O3–C2–C4 121°, C2–C4–C5 109°, C4–C5–C6 124°, C5–C6–C7 124°, C6–C7–C8 119°, C6–C7–C9 120°, C8–C7–C9 59°, C7–C8–C9 60°, C7–C9–C8 61°, C7–C9–N10 118°, C8–C9–N10 118°, C9–N10–C11 111°, C9–N10–C12 110°, C11–N10–C12 111°

## OCC[C@@H](Br)CCl

{"atoms": ["O", "C", "C", "C", "Br", "C", "Cl", "H", "H", "H", "H", "H", "H", "H", "H"],
 "positions": [[1.773, -0.517, -1.35], [1.588, 0.598, -0.487], [0.108, 0.708, -0.206], [-0.474, -0.524, 0.457], [0.287, -0.745, 2.254], [-1.972, -0.465, 0.658], [-2.81, -0.49, -0.922], [2.713, -0.669, -1.457], [1.935, 1.519, -0.963], [2.14, 0.461, 0.446], [-0.085, 1.584, 0.416], [-0.418, 0.843, -1.153], [-0.189, -1.425, -0.077], [-2.266, 0.447, 1.168], [-2.327, -1.326, 1.213]]}

Bonds of each atom but hydrogen, with their lengths:
O1: C2 1.422, H8 0.958
C2: O1 1.422, C3 1.510, H9 1.093, H10 1.093
C3: C2 1.510, C4 1.515, H11 1.092, H12 1.092
C4: C3 1.515, Br5 1.964, C6 1.513, H13 1.085
Br5: C4 1.964
C6: C4 1.513, Cl7 1.789, H14 1.085, H15 1.084
Cl7: C6 1.789

Angles: O1–C2–C3 107°, C2–C3–C4 113°, C3–C4–Br5 110°, C3–C4–C6 114°, Br5–C4–C6 105°, C4–C6–Cl7 110°

## C=C[C@@H](C)S/C=C\CC(C)=O

{"atoms": ["C", "C", "C", "C", "S", "C", "C", "C", "C", "C", "O", "H", "H", "H", "H", "H", "H", "H", "H", "H", "H", "H", "H", "H", "H"],
 "positions": [[2.319, 1.438, -2.33], [1.139, 0.822, -2.393], [-0.1, 1.327, -1.733], [-1.261, 1.443, -2.711], [-0.643, 0.177, -0.419], [0.721, 0.266, 0.673], [0.65, 0.005, 1.983], [-0.599, -0.367, 2.726], [-0.628, -1.871, 2.961], [-1.053, -2.723, 1.794], [-0.305, -2.345, 4.027], [2.438, 2.366, -1.785], [3.191, 1.037, -2.826], [1.037, -0.111, -2.938], [0.095, 2.292, -1.263], [-0.999, 2.134, -3.511], [-1.484, 0.474, -3.156], [-2.156, 1.807, -2.211], [1.668, 0.507, 0.207], [1.569, 0.029, 2.556], [-1.473, -0.069, 2.144], [-0.621, 0.117, 3.7], [-0.49, -2.452, 0.901], [-0.909, -3.773, 2.028], [-2.105, -2.533, 1.578]]}

Bonds of each atom but hydrogen, with their lengths:
C1: C2 1.333, H12 1.083, H13 1.080
C2: C1 1.333, C3 1.492, H14 1.085
C3: C2 1.492, C4 1.522, S5 1.829, H15 1.091
C4: C3 1.522, H16 1.089, H17 1.089, H18 1.088
S5: C3 1.829, C6 1.750
C6: S5 1.750, C7 1.338, H19 1.083
C7: C6 1.338, C8 1.500, H20 1.083
C8: C7 1.500, C9 1.523, H21 1.092, H22 1.088
C9: C8 1.523, C10 1.506, O11 1.211
C10: C9 1.506, H23 1.090, H24 1.085, H25 1.091
O11: C9 1.211

Double bonds: C1=C2, C6=C7, C9=O11

Angles: C1–C2–C3 124°, C2–C3–C4 112°, C2–C3–S5 111°, C4–C3–S5 106°, C3–S5–C6 101°, S5–C6–C7 124°, C6–C7–C8 125°, C7–C8–C9 110°, C8–C9–C10 116°, C8–C9–O11 121°, C10–C9–O11 122°

## CCC(=O)/C=C\[C@@H](O)C1CC1

{"atoms": ["C", "C", "C", "O", "C", "C", "C", "O", "C", "C", "C", "H", "H", "H", "H", "H", "H", "H", "H", "H", "H", "H", "H", "H", "H"],
 "positions": [[2.362, 1.388, 3.274], [1.054, 0.646, 3.075], [0.81, 0.231, 1.645], [1.639, 0.437, 0.773], [-0.483, -0.438, 1.378], [-1.042, -0.556, 0.165], [-0.463, -0.043, -1.137], [0.669, -0.804, -1.519], [-1.494, -0.12, -2.232], [-1.685, -1.405, -2.985], [-1.07, -0.21, -3.665], [2.486, 1.667, 4.318], [3.205, 0.77, 2.976], [2.389, 2.291, 2.668], [1.015, -0.263, 3.682], [0.198, 1.246, 3.397], [-1.009, -0.823, 2.243], [-1.998, -1.064, 0.095], [-0.168, 1.002, -0.995], [1.349, -0.563, -0.877], [-2.386, 0.456, -2.025], [-2.69, -1.687, -3.259], [-1.018, -2.218, -2.742], [-1.66, 0.317, -4.399], [-0.01, -0.255, -3.854]]}

Bonds of each atom but hydrogen, with their lengths:
C1: C2 1.517, H12 1.088, H13 1.087, H14 1.088
C2: C1 1.517, C3 1.509, H15 1.094, H16 1.094
C3: C2 1.509, O4 1.221, C5 1.480
O4: C3 1.221
C5: C3 1.480, C6 1.341, H17 1.083
C6: C5 1.341, C7 1.514, H18 1.085
C7: C6 1.514, O8 1.416, C9 1.506, H19 1.095
O8: C7 1.416, H20 0.966
C9: C7 1.506, C10 1.502, C11 1.497, H21 1.082
C10: C9 1.502, C11 1.506, H22 1.079, H23 1.079
C11: C9 1.497, C10 1.506, H24 1.079, H25 1.078

Double bonds: C3=O4, C5=C6

Angles: C1–C2–C3 113°, C2–C3–O4 121°, C2–C3–C5 116°, O4–C3–C5 123°, C3–C5–C6 125°, C5–C6–C7 126°, C6–C7–O8 111°, C6–C7–C9 110°, O8–C7–C9 109°, C7–C9–C10 120°, C7–C9–C11 120°, C10–C9–C11 60°, C9–C10–C11 60°, C9–C11–C10 60°

## C=C[C@@H](O/C=C/C(=O)OC)S(C)(=O)=O

{"atoms": ["C", "C", "C", "O", "C", "C", "C", "O", "O", "C", "S", "C", "O", "O", "H", "H", "H", "H", "H", "H", "H", "H", "H", "H", "H", "H"],
 "positions": [[1.517, 2.152, -2.486], [0.638, 2.658, -1.625], [-0.084, 1.843, -0.606], [0.307, 0.497, -0.669], [-0.589, -0.419, -0.223], [-0.27, -1.712, -0.163], [-1.292, -2.663, 0.293], [-2.432, -2.392, 0.586], [-0.79, -3.91, 0.347], [-1.725, -4.9, 0.784], [0.216, 2.482, 1.071], [1.949, 2.253, 1.299], [-0.078, 3.884, 1.039], [-0.478, 1.612, 1.973], [2.007, 2.791, -3.204], [1.751, 1.098, -2.496], [0.4, 3.713, -1.612], [-1.171, 1.955, -0.705], [-1.566, -0.058, 0.073], [0.709, -2.076, -0.431], [-2.579, -4.937, 0.113], [-2.074, -4.673, 1.788], [-1.184, -5.839, 0.769], [2.183, 1.201, 1.16], [2.489, 2.881, 0.597], [2.145, 2.558, 2.324]]}

Bonds of each atom but hydrogen, with their lengths:
C1: C2 1.330, H15 1.079, H16 1.080
C2: C1 1.330, C3 1.491, H17 1.082
C3: C2 1.491, O4 1.403, S11 1.820, H18 1.097
O4: C3 1.403, C5 1.357
C5: O4 1.357, C6 1.333, H19 1.083
C6: C5 1.333, C7 1.469, H20 1.078
C7: C6 1.469, O8 1.208, O9 1.345
O8: C7 1.208
O9: C7 1.345, C10 1.430
C10: O9 1.430, H21 1.087, H22 1.087, H23 1.084
S11: C3 1.820, C12 1.763, O13 1.433, O14 1.433
C12: S11 1.763, H24 1.087, H25 1.086, H26 1.087
O13: S11 1.433
O14: S11 1.433

Double bonds: C1=C2, C5=C6, C7=O8, S11=O13, S11=O14

Angles: C1–C2–C3 124°, C2–C3–O4 111°, C2–C3–S11 111°, O4–C3–S11 109°, C3–O4–C5 117°, O4–C5–C6 121°, C5–C6–C7 118°, C6–C7–O8 126°, C6–C7–O9 111°, O8–C7–O9 123°, C7–O9–C10 114°, C3–S11–C12 104°, C3–S11–O13 107°, C3–S11–O14 107°, C12–S11–O13 109°, C12–S11–O14 108°, O13–S11–O14 121°

## Cl/C=C\c1ccc(Cl)cc1

{"atoms": ["Cl", "C", "C", "C", "C", "C", "C", "Cl", "C", "C", "H", "H", "H", "H", "H", "H"],
 "positions": [[-0.579, 3.436, -0.744], [-1.796, 2.215, -0.761], [-1.631, 0.918, -0.484], [-0.454, 0.139, -0.098], [0.744, 0.684, 0.381], [1.808, -0.136, 0.728], [1.689, -1.513, 0.595], [3.018, -2.532, 1.024], [0.511, -2.083, 0.131], [-0.548, -1.253, -0.204], [-2.76, 2.603, -1.05], [-2.539, 0.335, -0.595], [0.848, 1.749, 0.497], [2.729, 0.288, 1.102], [0.429, -3.156, 0.039], [-1.47, -1.695, -0.561]]}

Bonds of each atom but hydrogen, with their lengths:
Cl1: C2 1.724
C2: Cl1 1.724, C3 1.336, H11 1.079
C3: C2 1.336, C4 1.463, H12 1.085
C4: C3 1.463, C5 1.401, C10 1.399
C5: C4 1.401, C6 1.387, H13 1.076
C6: C5 1.387, C7 1.389, H14 1.081
C7: C6 1.389, Cl8 1.729, C9 1.388
Cl8: C7 1.729
C9: C7 1.388, C10 1.387, H15 1.080
C10: C4 1.399, C9 1.387, H16 1.083

Double bond: C2=C3
Aromatic bonds: C4:C5, C4:C10, C5:C6, C6:C7, C7:C9, C9:C10

Angles: Cl1–C2–C3 127°, C2–C3–C4 132°, C3–C4–C5 125°, C3–C4–C10 117°, C5–C4–C10 118°, C4–C5–C6 121°, C5–C6–C7 120°, C6–C7–Cl8 120°, C6–C7–C9 121°, Cl8–C7–C9 120°, C7–C9–C10 119°, C4–C10–C9 122°

## NC(=O)CC[C@@H](Cl)[C@@H]1CO1

{"atoms": ["N", "C", "O", "C", "C", "C", "Cl", "C", "C", "O", "H", "H", "H", "H", "H", "H", "H", "H", "H", "H"],
 "positions": [[2.324, -0.016, -0.367], [1.708, -1.225, -0.318], [1.975, -2.137, -1.079], [0.648, -1.372, 0.756], [-0.754, -1.391, 0.142], [-1.114, -0.072, -0.521], [-2.738, -0.209, -1.272], [-1.174, 1.083, 0.437], [-0.889, 2.44, -0.006], [0.085, 1.699, 0.747], [1.915, 0.77, 0.11], [2.954, 0.148, -1.133], [0.735, -0.586, 1.505], [0.826, -2.33, 1.243], [-1.493, -1.605, 0.915], [-0.809, -2.186, -0.6], [-0.424, 0.162, -1.33], [-1.823, 0.942, 1.295], [-1.323, 3.278, 0.522], [-0.629, 2.607, -1.044]]}

Bonds of each atom but hydrogen, with their lengths:
N1: C2 1.358, H11 1.006, H12 1.005
C2: N1 1.358, O3 1.217, C4 1.516
O3: C2 1.217
C4: C2 1.516, C5 1.531, H13 1.089, H14 1.089
C5: C4 1.531, C6 1.520, H15 1.091, H16 1.089
C6: C5 1.520, Cl7 1.794, C8 1.502, H17 1.089
Cl7: C6 1.794
C8: C6 1.502, C9 1.456, O10 1.435, H18 1.085
C9: C8 1.456, O10 1.437, H19 1.081, H20 1.083
O10: C8 1.435, C9 1.437

Double bond: C2=O3

Angles: N1–C2–O3 123°, N1–C2–C4 115°, O3–C2–C4 122°, C2–C4–C5 111°, C4–C5–C6 112°, C5–C6–Cl7 109°, C5–C6–C8 113°, Cl7–C6–C8 107°, C6–C8–C9 121°, C6–C8–O10 116°, C9–C8–O10 60°, C8–C9–O10 60°, C8–O10–C9 61°